**Computed bond dissociation enthalpies (isolated molecules, 298.15 K, some bonds left out, ±0.5 kcal/mol)**

OCc1cccc(NCF)c1:

bond	radicals formed	bond dissociation enthalpy (kcal/mol)
C-H	OCc1[c]ccc(NCF)c1 + hydrogen atom, [H]	113.6
C-H	OCc1[c]c(NCF)ccc1 + hydrogen atom, [H]	113.6
C-H	OCc1cc[c]c(NCF)c1 + hydrogen atom, [H]	113.0
C-H	OCc1c[c]cc(NCF)c1 + hydrogen atom, [H]	112.5
C-F	[CH2]Nc1cccc(CO)c1 + fluorine atom, [F]	109.2
O-H	[O]Cc1cccc(NCF)c1 + hydrogen atom, [H]	104.7
C-N	OCc1c[c]ccc1 + [NH]CF	102.0
C-C	[CH2]O + FCNc1c[c]ccc1	99.2
C-H	OCc1cccc(N[CH]F)c1 + hydrogen atom, [H]	98.6
N-H	OCc1cccc([N]CF)c1 + hydrogen atom, [H]	92.2
C-H	O[CH]c1cccc(NCF)c1 + hydrogen atom, [H]	83.2
C-O	hydroxyl radical, [OH] + [CH2]c1cccc(NCF)c1	81.4
C-N	[NH]c1cccc(CO)c1 + [CH2]F	80.7

O=C(O)c1cnccc1C(F)(F)F:

bond	radicals formed	bond dissociation enthalpy (kcal/mol)
C-F	O=C(O)c1cnccc1[C](F)F + fluorine atom, [F]	117.3
C-H	O=C(O)c1cnc[c]c1C(F)(F)F + hydrogen atom, [H]	114.8
O-H	[O]C(=O)c1cnccc1C(F)(F)F + hydrogen atom, [H]	110.0
C-H	O=C(O)c1[c]nccc1C(F)(F)F + hydrogen atom, [H]	108.9
C-H	O=C(O)c1cn[c]cc1C(F)(F)F + hydrogen atom, [H]	108.3
C-O	O=[C]c1cnccc1C(F)(F)F + hydroxyl radical, [OH]	107.2
C-C	O=C(O)c1[c]ccnc1 + F[C](F)F	103.5
C-C	O=[C]O + FC(F)(F)c1[c]cncc1	101.6

O=C(O)C12CCOC1(CO)CSCN2:

bond	radicals formed	bond dissociation enthalpy (kcal/mol)
C-O	O=[C]C12CCOC1(CO)CSCN2 + hydroxyl radical, [OH]	110.5
O-H	[O]CC12CSCNC1(C(=O)O)CCO2 + hydrogen atom, [H]	107.6
C-H	O=C(O)C12[CH]COC1(CO)CSCN2 + hydrogen atom, [H]	99.7
N-H	O=C(O)C12CCOC1(CO)CSC[N]2 + hydrogen atom, [H]	96.9
C-O	[CH2]C12CSCNC1(C(=O)O)CCO2 + hydroxyl radical, [OH]	96.4
C-H	O=C(O)C12CCOC1([CH]O)CSCN2 + hydrogen atom, [H]	94.6
C-H	O=C(O)C12C[CH]OC1(CO)CSCN2 + hydrogen atom, [H]	94.3
C-H	O=C(O)C12CCOC1(CO)[CH]SCN2 + hydrogen atom, [H]	93.7
C-H	O=C(O)C12CCOC1(CO)CS[CH]N2 + hydrogen atom, [H]	92.2
C-C	O=[C]O + OCC12CSCN[C]1CCO2	85.7
C-C	O=C(O)C12CCO[C]1CSCN2 + [CH2]O	80.7

CC(C)(C=O)CS:

bond	radicals formed	bond dissociation enthalpy (kcal/mol)
C-H	[CH2]C(C)(C=O)CS + hydrogen atom, [H]	101.8
C-H	CC(C)([CH]S)C=O + hydrogen atom, [H]	94.2
C-H	CC(C)([C]=O)CS + hydrogen atom, [H]	89.6
S-H	CC(C)(C=O)C[S] + hydrogen atom, [H]	87.3
C-C	C[C](C)CS + formyl radical, [CH]=O	79.5
C-C	methyl radical, [CH3] + C[C](C=O)CS	76.2
C-S	[CH2]C(C)(C)C=O + sulfanyl radical, [SH]	74.9
C-C	C[C](C)C=O + [CH2]S	70.1